Electron affinities of radicals, computed (isolated molecules, 298.15 K, ±2 kJ/mol):

radical: anion; electron affinity (kJ/mol)
- [CH2]C(=O)N1CCC(F)C1: [CH2-]C(=O)N1CCC(F)C1; 158.5
- [CH2]C(=O)N1CCC(N)C1: [CH2-]C(=O)N1CCC(N)C1; 150.9
- CC(=O)N1CCC([NH])C1: CC(=O)N1CCC([NH-])C1; 133.4
- [CH2]C(=O)N1CCC(O)C1: [CH2-]C(=O)N1CCC(O)C1; 169.4
- CC(=O)N1CCC([O])C1: CC(=O)N1CCC([O-])C1; 238.0